**Computed conformers of CCO/C(=C(/NC)c1cn[nH]n1)[C@H]1CC[C@@H](CN)OC1 (gas phase, atoms numbered as in the SMILES, hydrogens last, ±0.1 kcal/mol)**

conformer: shape | ΔE (kcal/mol)
1: C1-C2-O3-C4 176°; C2-O3-C4-C5 82°; C4-C5-N6-C7 -90°; C4-C5-C8-C9 14°; O3-C4-C13-C14 -64°; C4 on C13 equatorial; C17 on C16 axial | 0.00
2: C1-C2-O3-C4 -173°; C2-O3-C4-C5 -79°; C4-C5-N6-C7 -73°; C4-C5-C8-C9 -14°; O3-C4-C13-C14 -66° | 1.16
3: C1-C2-O3-C4 -177°; C2-O3-C4-C5 -86°; C4-C5-N6-C7 -107°; C4-C5-C8-C9 -21°; O3-C4-C13-C14 -44°; C4 on C13 equatorial; C17 on C16 axial | 1.39
4: C1-C2-O3-C4 62°; C2-O3-C4-C5 -128°; C4-C5-N6-C7 -81°; C4-C5-C8-C9 -7°; O3-C4-C13-C14 -83° | 2.16
5: C1-C2-O3-C4 -57°; C2-O3-C4-C5 132°; C4-C5-N6-C7 -91°; C4-C5-C8-C9 5°; O3-C4-C13-C14 168°; C4 on C13 equatorial; C17 on C16 axial | 2.27